# Computed deprotonation enthalpies (gas phase, 298.15 K, ±3 kJ/mol)

## O=C(Nc1cnncn1)N1CC(Br)CCC(Nc2nnns2)C1

{"ion_formed": "O=C([N-]c1cnncn1)N1CC(Br)CCC(Nc2nnns2)C1", "atom": "N", "deprotonation_enthalpy_kj_per_mol": 1304}
{"ion_formed": "O=C(Nc1cnncn1)N1CC(Br)CCC([N-]c2nnns2)C1", "atom": "N", "deprotonation_enthalpy_kj_per_mol": 1334}

## O=C(Nc1cnno1)C1CCCCCC1Cl

{"ion_formed": "O=C([N-]c1cnno1)C1CCCCCC1Cl", "atom": "N", "deprotonation_enthalpy_kj_per_mol": 1368}

## O=C(Nc1cnns1)c1ccc(F)nc1

{"ion_formed": "O=C([N-]c1cnns1)c1ccc(F)nc1", "atom": "N", "deprotonation_enthalpy_kj_per_mol": 1324}

## O=C(Nc1cnsc1Oc1cnno1)C12CCNC1CCCOC2

{"ion_formed": "O=C([N-]c1cnsc1Oc1cnno1)C12CCNC1CCCOC2", "atom": "N", "deprotonation_enthalpy_kj_per_mol": 1394}

## O=C(Nc1cnsc1S)C1CC2CSCCC2CO1

{"ion_formed": "O=C(Nc1cnsc1[S-])C1CC2CSCCC2CO1", "atom": "S", "deprotonation_enthalpy_kj_per_mol": 1336}
{"ion_formed": "O=C([N-]c1cnsc1S)C1CC2CSCCC2CO1", "atom": "N", "deprotonation_enthalpy_kj_per_mol": 1414}
{"ion_formed": "O=C(Nc1cnsc1S)[C-]1CC2CSCCC2CO1", "atom": "C", "deprotonation_enthalpy_kj_per_mol": 1507}

## O=C(Nc1cnsn1)c1nnno1

{"ion_formed": "O=C([N-]c1cnsn1)c1nnno1", "atom": "N", "deprotonation_enthalpy_kj_per_mol": 1351}